Calculated enthalpies of homolysis (isolated molecules, 298.15 K, some bonds left out, from a machine-learned potential, ±1.8 kJ/mol)

**C=CC=CC(=O)[SiH3]**

| bond | radicals formed | enthalpy of homolysis (kJ/mol) |
| --- | --- | --- |
| C-Si | C=CC=C[C]=O + [SiH3] | 297 |
| Si-H | C=CC=CC(=O)[SiH2] + hydrogen atom, [H] | 373 |
| C-C | [CH]=CC=C + O=[C][SiH3] | 375 |
| C-H | C=[C]C=CC(=O)[SiH3] + hydrogen atom, [H] | 408 |
| C-H | C=C[C]=CC(=O)[SiH3] + hydrogen atom, [H] | 423 |
| C-H | C=CC=[C]C(=O)[SiH3] + hydrogen atom, [H] | 458 |
| C-H | [CH]=CC=CC(=O)[SiH3] + hydrogen atom, [H] | 472 |
| C-C | vinyl radical, [CH]=C + [CH]=CC(=O)[SiH3] | 487 |

**C#CC(=O)C=O**

| bond | radicals formed | enthalpy of homolysis (kJ/mol) |
| --- | --- | --- |
| C-C | C#C[C]=O + formyl radical, [CH]=O | 293 |
| C-H | C#CC(=O)[C]=O + hydrogen atom, [H] | 369 |
| C-C | [C]#C + O=[C]C=O | 470 |
| C-H | [C]#CC(=O)C=O + hydrogen atom, [H] | 557 |

**C=C(C)C(=O)C=O**

| bond | radicals formed | enthalpy of homolysis (kJ/mol) |
| --- | --- | --- |
| C-C | C=C(C)[C]=O + formyl radical, [CH]=O | 297 |
| C-H | C=C(C)C(=O)[C]=O + hydrogen atom, [H] | 361 |
| C-H | [CH2]C(=C)C(=O)C=O + hydrogen atom, [H] | 378 |
| C-C | C=[C]C + O=[C]C=O | 386 |
| C-C | C=[C]C(=O)C=O + methyl radical, [CH3] | 411 |
| C-H | [CH]=C(C)C(=O)C=O + hydrogen atom, [H] | 463 |

**C=CC(=O)C(=O)S**

| bond | radicals formed | enthalpy of homolysis (kJ/mol) |
| --- | --- | --- |
| C-C | C=C[C]=O + O=[C]S | 296 |
| C-S | C=CC(=O)[C]=O + sulfanyl radical, [SH] | 309 |
| S-H | C=CC(=O)C(=O)[S] + hydrogen atom, [H] | 373 |
| C-C | vinyl radical, [CH]=C + O=[C]C(=O)S | 413 |
| C-H | C=[C]C(=O)C(=O)S + hydrogen atom, [H] | 449 |
| C-H | [CH]=CC(=O)C(=O)S + hydrogen atom, [H] | 470 |

**C=CC(=O)C(N)=O**

| bond | radicals formed | enthalpy of homolysis (kJ/mol) |
| --- | --- | --- |
| C-C | C=C[C]=O + N[C]=O | 332 |
| C-C | vinyl radical, [CH]=C + NC(=O)[C]=O | 419 |
| C-N | C=CC(=O)[C]=O + amino radical, [NH2] | 422 |
| C-H | [CH]=CC(=O)C(N)=O + hydrogen atom, [H] | 464 |
| C-H | C=[C]C(=O)C(N)=O + hydrogen atom, [H] | 467 |
| N-H | C=CC(=O)C([NH])=O + hydrogen atom, [H] | 491 |

**C=CCC(=O)C=O**

| bond | radicals formed | enthalpy of homolysis (kJ/mol) |
| --- | --- | --- |
| C-C | allyl radical, [CH2]C=C + O=[C]C=O | 286 |
| C-C | C=CC[C]=O + formyl radical, [CH]=O | 302 |
| C-H | C=C[CH]C(=O)C=O + hydrogen atom, [H] | 331 |
| C-H | C=CCC(=O)[C]=O + hydrogen atom, [H] | 369 |
| C-C | vinyl radical, [CH]=C + [CH2]C(=O)C=O | 388 |
| C-H | C=[C]CC(=O)C=O + hydrogen atom, [H] | 455 |
| C-H | [CH]=CCC(=O)C=O + hydrogen atom, [H] | 466 |

**CC#CC(=O)C(=O)OC**

| bond | radicals formed | enthalpy of homolysis (kJ/mol) |
| --- | --- | --- |
| C-C | CC#C[C]=O + CO[C]=O | 323 |
| C-H | [CH2]C#CC(=O)C(=O)OC + hydrogen atom, [H] | 376 |
| C-O | CC#CC(=O)[C]=O + methoxy radical, C[O] | 402 |
| C-H | [CH2]OC(=O)C(=O)C#CC + hydrogen atom, [H] | 416 |
| C-C | [C]#CC + COC(=O)[C]=O | 483 |
| C-C | methyl radical, [CH3] + [C]#CC(=O)C(=O)OC | 535 |

**CC#CC(=O)C=O**

| bond | radicals formed | enthalpy of homolysis (kJ/mol) |
| --- | --- | --- |
| C-C | CC#C[C]=O + formyl radical, [CH]=O | 294 |
| C-H | CC#CC(=O)[C]=O + hydrogen atom, [H] | 369 |
| C-H | [CH2]C#CC(=O)C=O + hydrogen atom, [H] | 377 |
| C-C | [C]#CC + O=[C]C=O | 478 |
| C-C | methyl radical, [CH3] + [C]#CC(=O)C=O | 535 |